Calculated bond lengths and angles (gas phase, atoms numbered as in the SMILES, hydrogens last):

**CC[C@@](N)(B(O)O)c1nc(N)ns1**

bond: length (Å)
C1-C2: 1.524
C2-C3: 1.548
C3-N4: 1.466
C3-B5: 1.614
B5-O6: 1.350
B5-O7: 1.354
C3-C8: 1.498
C8:N9: 1.312
N9:C10: 1.373
C10-N11: 1.368
C10:N12: 1.314
N12:S13: 1.651
S13:C8: 1.711

angle: value (degrees)
C1-C2-C3: 114.4
C2-C3-N4: 109.0
C2-C3-B5: 105.6
C2-C3-C8: 109.1
N4-C3-B5: 108.7
N4-C3-C8: 113.4
B5-C3-C8: 110.7
C3-B5-O6: 122.1
C3-B5-O7: 118.3
O6-B5-O7: 119.5
C3-C8-N9: 124.1
C3-C8-S13: 124.4
N9-C8-S13: 111.5
C8-N9-C10: 108.6

**C=CCCC(=N)C(C)C**

bond: length (Å)
C1=C2: 1.332
C2-C3: 1.496
C3-C4: 1.536
C4-C5: 1.509
C5=N6: 1.275
C5-C7: 1.512
C7-C8: 1.531
C7-C9: 1.520

angle: value (degrees)
C1-C2-C3: 124.5
C2-C3-C4: 111.7
C3-C4-C5: 111.1
C4-C5-N6: 124.3
C4-C5-C7: 116.3
N6-C5-C7: 119.5
C5-C7-C8: 108.8
C5-C7-C9: 112.6
C8-C7-C9: 110.7

**CC(C)(C)[SiH2]OCC(N)=O**

bond: length (Å)
C1-C2: 1.532
C2-C3: 1.531
C2-C4: 1.531
C2-Si5: 1.867
Si5-O6: 1.649
O6-C7: 1.415
C7-C8: 1.518
C8-N9: 1.349
C8=O10: 1.215

angle: value (degrees)
C1-C2-C3: 109.5
C1-C2-C4: 109.5
C1-C2-Si5: 108.3
C3-C2-C4: 109.6
C3-C2-Si5: 110.0
C4-C2-Si5: 110.0
C2-Si5-O6: 107.5
Si5-O6-C7: 121.8
O6-C7-C8: 111.7
C7-C8-N9: 115.1
C7-C8-O10: 120.2
N9-C8-O10: 124.7

**O=C1C[C@@H](c2ccccc2)CN1[N+](=O)[O-]**

bond: length (Å)
O1=C2: 1.195
C2-C3: 1.515
C3-C4: 1.531
C4-C5: 1.505
C5:C6: 1.396
C6:C7: 1.389
C7:C8: 1.392
C8:C9: 1.389
C9:C10: 1.392
C4-C11: 1.534
C11-N12: 1.459
N12-N13: 1.397
N13=O14: 1.207
N13-O15: 1.221
N12-C2: 1.418
C10:C5: 1.393

angle: value (degrees)
O1-C2-C3: 128.0
O1-C2-N12: 127.0
C3-C2-N12: 105.0
C2-C3-C4: 105.6
C3-C4-C5: 115.5
C3-C4-C11: 103.0
C5-C4-C11: 113.5
C4-C5-C6: 121.1
C4-C5-C10: 120.2
C6-C5-C10: 118.7
C5-C6-C7: 120.7
C6-C7-C8: 120.1
C7-C8-C9: 119.6
C8-C9-C10: 120.0

**C#Cc1cccc(CCCc2ccc(NCn3cccc3)cc2)c1**

bond: length (Å)
C1#C2: 1.207
C2-C3: 1.431
C3:C4: 1.399
C4:C5: 1.387
C5:C6: 1.392
C6:C7: 1.394
C7-C8: 1.506
C8-C9: 1.531
C9-C10: 1.531
C10-C11: 1.506
C11:C12: 1.397
C12:C13: 1.387
C13:C14: 1.397
C14-N15: 1.412
N15-C16: 1.447
C16-N17: 1.448
N17:C18: 1.372
C18:C19: 1.373
C19:C20: 1.421
C20:C21: 1.373
C14:C22: 1.392
C22:C23: 1.391
C7:C24: 1.394
C24:C3: 1.397
C23:C11: 1.392
C21:N17: 1.372

angle: value (degrees)
C1-C2-C3: 179.8
C2-C3-C4: 120.3
C2-C3-C24: 120.1
C4-C3-C24: 119.6
C3-C4-C5: 119.6
C4-C5-C6: 120.3
C5-C6-C7: 120.9
C6-C7-C8: 121.1
C6-C7-C24: 118.5
C8-C7-C24: 120.4
C7-C8-C9: 113.2
C8-C9-C10: 113.6
C9-C10-C11: 113.3
C10-C11-C12: 121.0

**Cc1ccc(CNC(=O)CC(C)C)cc1**

bond: length (Å)
C1-C2: 1.502
C2:C3: 1.398
C3:C4: 1.387
C4:C5: 1.398
C5-C6: 1.507
C6-N7: 1.454
N7-C8: 1.360
C8=O9: 1.221
C8-C10: 1.511
C10-C11: 1.530
C11-C12: 1.522
C11-C13: 1.524
C5:C14: 1.390
C14:C15: 1.393
C15:C2: 1.391

angle: value (degrees)
C1-C2-C3: 120.5
C1-C2-C15: 121.3
C3-C2-C15: 118.2
C2-C3-C4: 121.2
C3-C4-C5: 120.4
C4-C5-C6: 120.2
C4-C5-C14: 118.7
C6-C5-C14: 121.1
C5-C6-N7: 112.7
C6-N7-C8: 121.6
N7-C8-O9: 122.5
N7-C8-C10: 115.8
O9-C8-C10: 121.7
C8-C10-C11: 111.1